## Enthalpies of homolysis of C1CC2NCNC2C1 (calculated, gas phase, 298.15 K, ±1.9 kJ/mol)

bond,radicals formed,enthalpy of homolysis (kJ/mol)
C-H,[CH]1CC2NCNC2C1 + [H] (hydrogen atom),413
C-H,[CH]1CCC2NCNC12 + [H] (hydrogen atom),412
C-H,C1C[C]2NCNC2C1 + [H] (hydrogen atom),397
N-H,C1CC2[N]CNC2C1 + [H] (hydrogen atom),389
C-H,[CH]1NC2CCCC2N1 + [H] (hydrogen atom),383